# Heats of reaction (computed, isolated molecules, 298.15 K, ±0.6 kcal/mol)

| reaction | ΔH (kcal/mol) | Gibbs energy of reaction (kcal/mol) |
| --- | --- | --- |
| COC1CCC(Cl)NC1 -> COC1CC=CNC1 + hydrogen chloride, Cl | 15.9 | 4.8 |
| COC1CCC(Cl)NC1 + chlorine, ClCl -> COC1CCC(Cl)(Cl)NC1 + hydrogen chloride, Cl | -28.3 | -27.5 |